## Conformers (calculated, isolated molecules, atoms numbered as in the SMILES, hydrogens last, machine-learned potential, ±0.1 kcal/mol)

### N[C@@H]1[C@@H]2CSC[C@H]2C[C@@H]1C(F)(F)F

{"conformer": "1", "shape": "H14-N1-C2-C3 66°; C8-C9-C10-F11 -53°", "relative_energy_kcal_per_mol": 0.00}
{"conformer": "2", "shape": "H14-N1-C2-C3 53°; C8-C9-C10-F11 -178°", "relative_energy_kcal_per_mol": 1.57}

### N[C@@H]1[C@@H]2CSC[C@H]2C[C@H]1C(F)(F)F

{"conformer": "1", "shape": "H14-N1-C2-C3 -70°; C8-C9-C10-F11 -177°", "relative_energy_kcal_per_mol": 0.00}
{"conformer": "2", "shape": "H14-N1-C2-C3 49°; C8-C9-C10-F11 -56°", "relative_energy_kcal_per_mol": 1.06}